Bond strengths (computed, isolated molecules, 298.15 K, from a machine-learned potential, ±0.5 kcal/mol)

Clc1nc(Br)c[nH]1:

| bond | radicals formed | bond dissociation enthalpy (kcal/mol) |
| --- | --- | --- |
| C-H | Clc1nc(Br)[c][nH]1 + [H] | 122.2 |
| C-Cl | [Cl] + Brc1c[nH][c]n1 | 99.0 |
| N-H | ClC1=NC(Br)=C[N]1 + [H] | 89.4 |
| C-Br | Clc1n[c]c[nH]1 + [Br] | 84.9 |

Clc1nc(C2CC2)c[nH]1:

| bond | radicals formed | bond dissociation enthalpy (kcal/mol) |
| --- | --- | --- |
| C-H | Clc1nc(C2CC2)[c][nH]1 + [H] | 119.8 |
| C-C | Clc1n[c]c[nH]1 + [CH]1CC1 | 117.7 |
| C-H | Clc1nc(C2[CH]C2)c[nH]1 + [H] | 107.7 |
| C-H | Clc1nc([C]2CC2)c[nH]1 + [H] | 98.4 |
| C-Cl | [Cl] + [c]1nc(C2CC2)c[nH]1 | 96.6 |
| N-H | ClC1=NC(C2CC2)=C[N]1 + [H] | 85.0 |

FC(F)(F)c1c[nH]c(-c2ccccc2)n1:

| bond | radicals formed | bond dissociation enthalpy (kcal/mol) |
| --- | --- | --- |
| C-C | FC(F)(F)c1c[nH][c]n1 + [c]1ccccc1 | 125.8 |
| C-H | FC(F)(F)c1[c][nH]c(-c2ccccc2)n1 + [H] | 121.8 |
| C-F | [F] + F[C](F)c1c[nH]c(-c2ccccc2)n1 | 121.7 |
| C-C | F[C](F)F + [c]1c[nH]c(-c2ccccc2)n1 | 115.7 |
| C-H | FC(F)(F)c1c[nH]c(-c2cc[c]cc2)n1 + [H] | 113.2 |
| C-H | FC(F)(F)c1c[nH]c(-c2c[c]ccc2)n1 + [H] | 113.0 |
| C-H | FC(F)(F)c1c[nH]c(-c2[c]cccc2)n1 + [H] | 111.4 |
| N-H | FC(F)(F)C1=C[N]C(c2ccccc2)=N1 + [H] | 91.9 |